Bond strengths of C#CC(N)(SC)c1ccco1 (computed, isolated molecules, 298.15 K, from a machine-learned potential, ±0.5 kcal/mol)

bond: radicals formed, bond dissociation enthalpy (kcal/mol)
C-S: C#C[C](N)c1ccco1 + C[S], 43.9
C-N: C#C[C](SC)c1ccco1 + [NH2] (amino radical), 61.0
C-S: C#CC(N)([S])c1ccco1 + [CH3] (methyl radical), 75.4
C-C: C#C[C](N)SC + [c]1ccco1, 90.0
C-H: C#CC(N)(S[CH2])c1ccco1 + [H] (hydrogen atom), 95.2
C-C: [C]#C + CS[C](N)c1ccco1, 99.5
N-H: C#CC([NH])(SC)c1ccco1 + [H] (hydrogen atom), 100.3
C-H: C#CC(N)(SC)c1c[c]co1 + [H] (hydrogen atom), 120.0
C-H: C#CC(N)(SC)c1cc[c]o1 + [H] (hydrogen atom), 120.0
C-H: C#CC(N)(SC)c1[c]cco1 + [H] (hydrogen atom), 120.6
C-H: [C]#CC(N)(SC)c1ccco1 + [H] (hydrogen atom), 130.5